# Computed bonds broken and formed (gas phase, 298.15 K, bond dissociation enthalpies in kJ/mol, ±2 kJ/mol)

NCc1ccc2cc(Br)oc2c1 + S → NCS + Brc1cc2ccccc2o1: ΔH 18.0 kJ/mol
  broken: C-C in NCc1ccc2cc(Br)oc2c1 400.2, S-H in S 380.5
  formed: C-S in NCS 288.9, C-H in Brc1cc2ccccc2o1 473.8